**Calculated isomers of C15H21NO3 (isolated molecules, 298.15 K, from a machine-learned potential, ±0.3 kcal/mol)**

isomer: ΔH relative to the lowest isomer listed (kcal/mol)
COC(=O)[C@@H]1CCOCC[C@@H](Cc2ccncc2)C1: 0.0
COC(=O)[C@@H]1CCOCC[C@H](Cc2ccncc2)C1: 0.9